Calculated bond dissociation enthalpy by substituent (gas phase, 298.15 K, ±2 kJ/mol)

substituent: molecule; product; bond dissociation enthalpy (kJ/mol)
hydroxymethyl: OCc1nccc(O)n1; OCc1n[c]cc(O)n1 + [H]; 455.2
methoxy: COc1nccc(O)n1; COc1n[c]cc(O)n1 + [H]; 452.6
ethynyl: C#Cc1nccc(O)n1; C#Cc1n[c]cc(O)n1 + [H]; 452.5
fluoro: Oc1ccnc(F)n1; Oc1c[c]nc(F)n1 + [H]; 457.0
methylsulfonyl: CS(=O)(=O)c1nccc(O)n1; CS(=O)(=O)c1n[c]cc(O)n1 + [H]; 457.8
phenyl: Oc1ccnc(-c2ccccc2)n1; Oc1c[c]nc(-c2ccccc2)n1 + [H]; 449.4
ethyl: CCc1nccc(O)n1; CCc1n[c]cc(O)n1 + [H]; 450.0
carboxy: O=C(O)c1nccc(O)n1; O=C(O)c1n[c]cc(O)n1 + [H]; 458.9